**Acidities, computed (gas phase, 298.15 K, ±0.02 eV)**

NCCC#CCF

ion formed,atom,deprotonation enthalpy (eV)
[NH-]CCC#CCF,N,16.864

NCCC#CCO

ion formed,atom,deprotonation enthalpy (eV)
NCCC#CC[O-],O,15.974
[NH-]CCC#CCO,N,16.876

O=C(O)CC#CCC(F)(F)F

ion formed,atom,deprotonation enthalpy (eV)
O=C([O-])CC#CCC(F)(F)F,O,14.588
O=C(O)[CH-]C#CCC(F)(F)F,C,14.917

O=C(O)CC#CCCc1ccccc1

ion formed,atom,deprotonation enthalpy (eV)
O=C([O-])CC#CCCc1ccccc1,O,14.597
O=C(O)[CH-]C#CCCc1ccccc1,C,15.147

O=C(O)CC#CCO

ion formed,atom,deprotonation enthalpy (eV)
O=C([O-])CC#CCO,O,14.478
O=C(O)[CH-]C#CCO,C,14.919

O=C(O)CC#CC[N+](=O)[O-]

ion formed,atom,deprotonation enthalpy (eV)
O=C(O)CC#C[CH-][N+](=O)[O-],C,14.149
O=C([O-])CC#CC[N+](=O)[O-],O,14.462
O=C(O)[CH-]C#CC[N+](=O)[O-],C,14.654

O=CCC#CCC(F)(F)F

ion formed,atom,deprotonation enthalpy (eV)
O=C[CH-]C#CCC(F)(F)F,C,14.807

O=CCC#CCC1CC1

ion formed,atom,deprotonation enthalpy (eV)
O=C[CH-]C#CCC1CC1,C,15.108

O=CCC#CCC=O

ion formed,atom,deprotonation enthalpy (eV)
O=C[CH-]C#CCC=O,C,14.828

O=CCC#CCO

ion formed,atom,deprotonation enthalpy (eV)
O=C[CH-]C#CCO,C,14.809
O=CCC#CC[O-],O,15.924

O=CCC#CCS

ion formed,atom,deprotonation enthalpy (eV)
O=C[CH-]C#CCS,C,14.878
O=CCC#CC[S-],S,14.968

O=CCC#CCc1ccccc1

ion formed,atom,deprotonation enthalpy (eV)
O=C[CH-]C#CCc1ccccc1,C,15.153